Computed geometry and vibrations (gas phase, Å, at the energy minimum)

CC(=O)[C@H](c1cnno1)[C@H](Cc1nn[nH]c1C(F)F)C(F)(F)F, C11H10F5N5O2

33
C11H10F5N5O2
C -1.7295 1.8889 -2.2077
C -1.0869 0.8913 -1.2934
O -1.6178 -0.1535 -0.9840
C 0.3197 1.2256 -0.7892
C 1.2752 0.1758 -1.2546
C 1.1510 -1.0527 -1.8133
N 2.4268 -1.5126 -2.0480
N 3.2770 -0.6699 -1.6835
O 2.5713 0.4676 -1.1598
C 0.4093 1.4416 0.7456
C -0.2324 0.3611 1.6246
C 0.4393 -0.9590 1.4698
N 1.7907 -1.0860 1.5810
N 2.1254 -2.3307 1.3889
N 0.9977 -3.0075 1.1624
C -0.0830 -2.1992 1.2058
C -1.4674 -2.6836 0.9577
F -2.2645 -2.3805 2.0119
F -1.4404 -4.0401 0.8364
C -0.1803 2.7913 1.1005
F -1.5007 2.8351 0.8459
F -0.0164 3.0781 2.3908
F 0.3808 3.7842 0.3991
H -2.7304 1.5647 -2.4726
H -1.1186 1.9869 -3.1070
H -1.7598 2.8675 -1.7297
H 0.6415 2.1581 -1.2558
H 0.2787 -1.6306 -2.0474
H 1.4706 1.5033 0.9933
H -1.2934 0.2650 1.4065
H -0.1409 0.6824 2.6622
H 1.0266 -3.9999 1.0000
H -1.9191 -2.2628 0.0635

Harmonic vibrations (cm^-1): 6, 30, 46, 48, 64, 68, 82, 88, 100, 119, 134, 157, 176, 178, 200, 212, 257, 286, 303, 311, 328, 338, 388, 440, 477, 504, 553, 564, 571, 590, 617, 633, 654, 673, 684, 696, 704, 730, 762, 804, 827, 848, 864, 897, 918, 979, 990, 1023, 1028, 1040, 1063, 1090, 1105, 1110, 1120, 1128, 1144, 1184, 1192, 1218, 1233, 1238, 1246, 1282, 1313, 1325, 1340, 1354, 1372, 1380, 1394, 1401, 1421, 1423, 1430, 1437, 1470, 1484, 1493, 1529, 1612, 1654, 1773, 3043, 3072, 3073, 3078, 3117, 3134, 3142, 3171, 3306, 3652
Zero-point energy: 142.6 kcal/mol
Entropy at 298.15 K (vibrations below 60 cm^-1 counted as 60): 634.4 J/(mol K)
Rotational constants (GHz): 0.336, 0.226, 0.190

CC(=O)[C@H](c1cnno1)[C@@H](Cc1nn[nH]c1C(F)F)C(F)(F)F, C11H10F5N5O2

33
C11H10F5N5O2
C -3.6839 0.4092 -1.4113
C -2.6277 -0.3898 -0.7103
O -2.7102 -1.5762 -0.5049
C -1.3575 0.3712 -0.2890
C -0.2994 0.0192 -1.2806
C 0.0251 -1.1238 -1.9358
N 1.1378 -0.8455 -2.6914
N 1.4888 0.3489 -2.5484
O 0.5684 0.9709 -1.6311
C -0.9419 0.0158 1.1534
C 0.4953 0.4235 1.5051
C 1.5026 -0.5486 0.9852
N 1.3047 -1.8941 1.0713
N 2.3294 -2.5172 0.5640
N 3.1913 -1.5843 0.1547
C 2.7270 -0.3398 0.3983
C 3.4866 0.8848 0.0227
F 3.3389 1.8254 0.9860
F 4.8078 0.5714 -0.0629
C -1.8943 0.6965 2.1143
F -1.7070 0.2882 3.3682
F -1.7405 2.0303 2.1007
F -3.1768 0.4564 1.8037
H -3.2490 0.9249 -2.2688
H -4.4910 -0.2401 -1.7339
H -4.0650 1.1716 -0.7313
H -1.5244 1.4478 -0.3601
H -0.4260 -2.0968 -1.9002
H -1.0610 -1.0593 1.2926
H 0.5857 0.4698 2.5908
H 0.7117 1.4227 1.1285
H 4.0714 -1.8517 -0.2523
H 3.1832 1.3191 -0.9271

Harmonic vibrations (cm^-1): 23, 30, 41, 51, 62, 68, 76, 93, 100, 118, 135, 155, 163, 182, 196, 218, 252, 275, 308, 310, 320, 329, 380, 450, 469, 518, 552, 565, 568, 590, 607, 619, 638, 659, 682, 686, 715, 729, 759, 790, 845, 857, 871, 899, 925, 975, 982, 1024, 1036, 1044, 1082, 1095, 1107, 1112, 1117, 1128, 1152, 1170, 1188, 1216, 1224, 1237, 1254, 1289, 1299, 1322, 1336, 1343, 1364, 1381, 1396, 1402, 1408, 1424, 1425, 1432, 1471, 1485, 1491, 1525, 1605, 1645, 1790, 3042, 3064, 3070, 3096, 3113, 3114, 3126, 3169, 3304, 3652
Zero-point energy: 142.4 kcal/mol
Entropy at 298.15 K (vibrations below 60 cm^-1 counted as 60): 636.4 J/(mol K)
Rotational constants (GHz): 0.400, 0.205, 0.174

O=C[C@H](F)COc1ccccc1, C9H9FO2

21
C9H9FO2
O -3.6481 0.7440 0.8909
C -3.2582 1.0807 -0.1966
C -2.1163 2.0662 -0.3623
F -1.9954 2.3843 -1.7002
C -0.8263 1.4879 0.1590
O -0.6368 0.2507 -0.4924
C 0.4833 -0.4596 -0.1683
C 0.6511 -1.6632 -0.8527
C 1.7570 -2.4540 -0.5917
C 2.7051 -2.0566 0.3504
C 2.5288 -0.8597 1.0264
C 1.4197 -0.0513 0.7749
H -3.6994 0.7055 -1.1334
H -2.3545 2.9785 0.1871
H -0.9220 1.3532 1.2397
H -0.0030 2.1731 -0.0541
H -0.0936 -1.9545 -1.5794
H 1.8815 -3.3857 -1.1250
H 3.5672 -2.6752 0.5516
H 3.2542 -0.5397 1.7608
H 1.3056 0.8755 1.3153

Harmonic vibrations (cm^-1): 35, 42, 88, 115, 138, 192, 241, 287, 389, 419, 426, 513, 522, 551, 622, 662, 702, 764, 830, 838, 891, 900, 974, 980, 986, 998, 1016, 1047, 1096, 1108, 1137, 1149, 1172, 1196, 1272, 1282, 1327, 1338, 1354, 1362, 1402, 1423, 1492, 1500, 1536, 1639, 1654, 1792, 2980, 3028, 3078, 3083, 3186, 3193, 3206, 3213, 3220
Zero-point energy: 102.3 kcal/mol
Entropy at 298.15 K (vibrations below 60 cm^-1 counted as 60): 435.4 J/(mol K)
Rotational constants (GHz): 2.183, 0.439, 0.434